Conformers (calculated, gas phase, atoms numbered as in the SMILES, hydrogens last, machine-learned potential, ±0.1 kcal/mol)

CC(C)CC(=S)[C@@H]1CO1

conformer	shape	relative energy (kcal/mol)
1	C1-C2-C4-C5 -60°; C2-C4-C5-S6 -73°; C4-C5-C7-C8 50°	0.00
2	C1-C2-C4-C5 -169°; C2-C4-C5-S6 -99°; C4-C5-C7-C8 56°	0.12
3	C1-C2-C4-C5 65°; C2-C4-C5-S6 45°; C4-C5-C7-C8 48°	0.43
4	C1-C2-C4-C5 -56°; C2-C4-C5-S6 108°; C4-C5-C7-C8 68°	1.44
5	C1-C2-C4-C5 -67°; C2-C4-C5-S6 -99°; C4-C5-C7-C8 -133°	3.43

CC(C)CC(=S)CF

conformer	shape	relative energy (kcal/mol)
1	C1-C2-C4-C5 -175°; C2-C4-C5-S6 -112°; C4-C5-C7-F8 27°	0.00
2	C1-C2-C4-C5 -178°; C2-C4-C5-S6 81°; C4-C5-C7-F8 -5°	0.82
3	C1-C2-C4-C5 -175°; C2-C4-C5-S6 79°; C4-C5-C7-F8 4°	0.86
4	C1-C2-C4-C5 -68°; C2-C4-C5-S6 -96°; C4-C5-C7-F8 20°	1.81

CC(C)CC(=S)Oc1ccccc1

conformer	shape	relative energy (kcal/mol)
1	C1-C2-C4-C5 -61°; C2-C4-C5-S6 116°; C4-C5-O7-C8 178°; C5-O7-C8-C9 93°	0.00
2	C1-C2-C4-C5 61°; C2-C4-C5-S6 73°; C4-C5-O7-C8 177°; C5-O7-C8-C9 100°	0.10
3	C1-C2-C4-C5 -68°; C2-C4-C5-S6 89°; C4-C5-O7-C8 179°; C5-O7-C8-C9 86°	1.23
4	C1-C2-C4-C5 62°; C2-C4-C5-S6 -108°; C4-C5-O7-C8 24°; C5-O7-C8-C9 62°	5.10